## Geometry (calculated, gas phase, Å, at the energy minimum)

### CC[C@@H](F)B(O)O, C3H8BFO2

Rotational constants (GHz): 3.204, 2.085, 1.657

15
CC[C@@H](F)B(O)O C3H8BFO2
H 1.823 0.033 -0.411
H -2.246 0.264 1.125
H 0.653 1.742 0.862
O -1.706 -0.345 1.635
H -0.779 -0.249 -2.007
B -0.390 -0.149 1.372
H 0.172 -1.544 2.591
H 0.760 -0.983 -2.451
C 0.159 -0.636 -1.613
F -1.076 1.604 -0.157
C 0.085 0.964 0.347
O 0.556 -0.906 1.984
C 0.895 0.435 -0.820
H -0.067 -1.501 -0.988
H 1.161 1.270 -1.470

### CC[C@@H](F)C#N, C4H6FN

Rotational constants (GHz): 4.174, 3.243, 1.957

12
CC[C@@H](F)C#N C4H6FN
F 0.296 1.883 -1.393
H 0.155 -0.869 2.189
H -1.281 0.771 -0.867
N 0.495 -1.297 -2.434
H 0.033 -1.650 0.616
H -1.318 -0.704 1.242
H 1.429 0.443 0.477
C -0.193 0.702 -0.872
C 0.195 -0.400 -1.771
C -0.232 -0.757 1.179
C 0.342 0.494 0.531
H 0.079 1.383 1.102

### CC[C@@H](F)CC(F)F, C5H9F3

Rotational constants (GHz): 4.530, 0.904, 0.890

17
CC[C@@H](F)CC(F)F C5H9F3
H 0.677 -2.768 -0.405
H 0.084 1.926 -0.301
C -1.417 1.695 1.177
C -0.669 1.188 -0.025
H -0.726 -0.873 0.596
C 0.743 -0.680 -0.966
F -2.440 0.846 1.476
C 1.414 -2.016 -0.686
H -1.380 1.094 -0.846
H 2.130 -1.925 0.128
H -0.805 1.806 2.068
H 1.942 -2.376 -1.567
C 0.001 -0.143 0.235
H 0.026 -0.780 -1.783
H 1.481 0.063 -1.274
F -1.976 2.901 0.892
F 0.914 0.044 1.281

### CC[C@@H](F)CC(N)=O, C5H10FNO

Rotational constants (GHz): 2.429, 1.754, 1.231

18
CC[C@@H](F)CC(N)=O C5H10FNO
O -1.874 1.501 0.349
H -1.578 -0.852 -0.405
H 0.055 0.386 2.561
H 1.140 0.999 -0.197
F 1.197 -1.081 1.368
C -0.971 -0.716 0.487
C 0.485 -0.998 0.157
H 0.440 -0.804 -2.581
H 0.561 -1.985 -0.301
H -0.517 0.561 -1.990
C 0.492 0.163 -2.079
C 1.157 0.039 -0.714
C -1.213 0.698 0.980
H -0.686 1.947 2.485
N -0.652 0.990 2.183
H 1.060 0.837 -2.717
H 2.203 -0.250 -0.824
H -1.296 -1.435 1.238